## Enthalpies of homolysis, computed (gas phase, 298.15 K, ±2 kJ/mol)

### CC(=O)OCNC(=O)C(N)C(F)(F)F

| bond | radicals formed | enthalpy of homolysis (kJ/mol) |
| --- | --- | --- |
| C-C | CC(=O)OCN[C]=O + N[CH]C(F)(F)F | 329 |
| C-C | CC(=O)OCNC(=O)[CH]N + F[C](F)F | 345 |
| C-O | CC([O])=O + [CH2]NC(=O)C(N)C(F)(F)F | 357 |
| C-N | CC(=O)OCNC(=O)[CH]C(F)(F)F + [NH2] (amino radical) | 361 |
| C-H | CC(=O)OCNC(=O)[C](N)C(F)(F)F + [H] (hydrogen atom) | 369 |
| C-C | [CH3] (methyl radical) + NC(C(=O)NCO[C]=O)C(F)(F)F | 398 |
| C-H | CC(=O)O[CH]NC(=O)C(N)C(F)(F)F + [H] (hydrogen atom) | 411 |
| C-H | [CH2]C(=O)OCNC(=O)C(N)C(F)(F)F + [H] (hydrogen atom) | 412 |
| C-O | C[C]=O (acetyl radical) + NC(C(=O)NC[O])C(F)(F)F | 421 |
| C-N | CC(=O)OC[NH] + NC([C]=O)C(F)(F)F | 422 |
| C-N | [CH2]OC(C)=O + [NH]C(=O)C(N)C(F)(F)F | 423 |
| N-H | CC(=O)OCNC(=O)C([NH])C(F)(F)F + [H] (hydrogen atom) | 432 |
| N-H | CC(=O)OC[N]C(=O)C(N)C(F)(F)F + [H] (hydrogen atom) | 475 |
| C-F | CC(=O)OCNC(=O)C(N)[C](F)F + [F] (fluorine atom) | 526 |

### CC(=O)OCNC(=O)C(N)C(N)=O

| bond | radicals formed | enthalpy of homolysis (kJ/mol) |
| --- | --- | --- |
| C-C | CC(=O)OCN[C]=O + N[CH]C(N)=O | 310 |
| C-C | CC(=O)OCNC(=O)[CH]N + N[C]=O | 318 |
| C-H | CC(=O)OCNC(=O)[C](N)C(N)=O + [H] (hydrogen atom) | 326 |
| C-N | CC(=O)OCNC(=O)[CH]C(N)=O + [NH2] (amino radical) | 342 |
| C-O | CC([O])=O + [CH2]NC(=O)C(N)C(N)=O | 346 |
| C-C | [CH3] (methyl radical) + NC(=O)C(N)C(=O)NCO[C]=O | 394 |
| C-H | CC(=O)O[CH]NC(=O)C(N)C(N)=O + [H] (hydrogen atom) | 401 |
| C-H | [CH2]C(=O)OCNC(=O)C(N)C(N)=O + [H] (hydrogen atom) | 408 |
| C-O | C[C]=O (acetyl radical) + NC(=O)C(N)C(=O)NC[O] | 412 |
| C-N | [CH2]OC(C)=O + [NH]C(=O)C(N)C(N)=O | 414 |
| N-H | CC(=O)OCNC(=O)C([NH])C(N)=O + [H] (hydrogen atom) | 417 |
| C-N | CC(=O)OC[NH] + NC(=O)C(N)[C]=O | 435 |
| C-N | CC(=O)OCNC(=O)C(N)[C]=O + [NH2] (amino radical) | 436 |
| N-H | CC(=O)OC[N]C(=O)C(N)C(N)=O + [H] (hydrogen atom) | 470 |
| N-H | CC(=O)OCNC(=O)C(N)C([NH])=O + [H] (hydrogen atom) | 479 |

### CC(=O)OCNC(=O)C(N)CN

| bond | radicals formed | enthalpy of homolysis (kJ/mol) |
| --- | --- | --- |
| C-C | CC(=O)OCNC(=O)[CH]N + [CH2]N | 296 |
| C-C | CC(=O)OCN[C]=O + N[CH]CN | 347 |
| C-N | CC(=O)OCNC(=O)[CH]CN + [NH2] (amino radical) | 351 |
| C-O | CC([O])=O + [CH2]NC(=O)C(N)CN | 351 |
| C-H | CC(=O)OCNC(=O)[C](N)CN + [H] (hydrogen atom) | 352 |
| C-N | [CH2]C(N)C(=O)NCOC(C)=O + [NH2] (amino radical) | 369 |
| C-C | [CH3] (methyl radical) + NCC(N)C(=O)NCO[C]=O | 395 |
| C-H | CC(=O)OCNC(=O)C(N)[CH]N + [H] (hydrogen atom) | 398 |
| C-H | CC(=O)O[CH]NC(=O)C(N)CN + [H] (hydrogen atom) | 410 |
| C-H | [CH2]C(=O)OCNC(=O)C(N)CN + [H] (hydrogen atom) | 415 |
| C-O | C[C]=O (acetyl radical) + NCC(N)C(=O)NC[O] | 416 |
| N-H | CC(=O)OCNC(=O)C(N)C[NH] + [H] (hydrogen atom) | 419 |
| C-N | CC(=O)OC[NH] + NCC(N)[C]=O | 419 |
| N-H | CC(=O)OCNC(=O)C([NH])CN + [H] (hydrogen atom) | 422 |
| C-N | [CH2]OC(C)=O + [NH]C(=O)C(N)CN | 425 |
| N-H | CC(=O)OC[N]C(=O)C(N)CN + [H] (hydrogen atom) | 476 |

### CC(=O)OCNC(=O)C(N)Cl

| bond | radicals formed | enthalpy of homolysis (kJ/mol) |
| --- | --- | --- |
| C-Cl | CC(=O)OCNC(=O)[CH]N + [Cl] (chlorine atom) | 299 |
| C-N | CC(=O)OCNC(=O)[CH]Cl + [NH2] (amino radical) | 347 |
| C-C | CC(=O)OCN[C]=O + N[CH]Cl | 347 |
| C-H | CC(=O)OCNC(=O)[C](N)Cl + [H] (hydrogen atom) | 350 |
| C-O | CC([O])=O + [CH2]NC(=O)C(N)Cl | 359 |
| C-C | [CH3] (methyl radical) + NC(Cl)C(=O)NCO[C]=O | 400 |
| C-H | [CH2]C(=O)OCNC(=O)C(N)Cl + [H] (hydrogen atom) | 412 |
| C-H | CC(=O)O[CH]NC(=O)C(N)Cl + [H] (hydrogen atom) | 415 |
| C-N | [CH2]OC(C)=O + [NH]C(=O)C(N)Cl | 419 |
| C-O | C[C]=O (acetyl radical) + NC(Cl)C(=O)NC[O] | 423 |
| C-N | CC(=O)OC[NH] + NC(Cl)[C]=O | 424 |
| N-H | CC(=O)OCNC(=O)C([NH])Cl + [H] (hydrogen atom) | 440 |
| N-H | CC(=O)OC[N]C(=O)C(N)Cl + [H] (hydrogen atom) | 465 |